## Geometry and vibrations, computed (gas phase, Å, at the energy minimum)

### O[C@@H]1CCC[C@@H]1C[C@H]1CC[C@H]([C@H](F)C2CCCCCC2)N1, C18H32FNO

Vibrational wavenumbers, cm⁻¹: 22, 32, 40, 58, 70, 77, 100, 134, 145, 150, 173, 207, 212, 229, 250, 266, 288, 292, 310, 341, 355, 370, 400, 429, 439, 474, 519, 547, 577, 603, 618, 640, 690, 711, 745, 767, 788, 808, 819, 831, 844, 854, 861, 865, 887, 906, 910, 920, 937, 957, 961, 969, 979, 987, 1013, 1018, 1030, 1042, 1048, 1053, 1060, 1062, 1073, 1083, 1098, 1105, 1130, 1136, 1152, 1160, 1176, 1196, 1205, 1209, 1215, 1218, 1225, 1238, 1261, 1269, 1276, 1282, 1283, 1306, 1311, 1315, 1323, 1324, 1327, 1330, 1337, 1350, 1353, 1366, 1369, 1373, 1374, 1378, 1380, 1384, 1388, 1391, 1396, 1406, 1409, 1412, 1428, 1472, 1479, 1485, 1488, 1489, 1490, 1491, 1495, 1496, 1497, 1510, 1510, 1514, 1515, 2990, 2999, 3008, 3010, 3017, 3022, 3022, 3024, 3026, 3029, 3032, 3037, 3043, 3045, 3051, 3056, 3057, 3059, 3065, 3069, 3069, 3074, 3084, 3088, 3090, 3101, 3108, 3109, 3118, 3121, 3512, 3524
Zero-point energy: 305.9 kcal/mol
Entropy at 298.15 K (vibrations below 60 cm^-1 counted as 60): 615.0 J/(mol K)
Rotational constants (GHz): 0.451, 0.189, 0.144

53
O[C@@H]1CCC[C@@H]1C[C@H]1CC[C@H]([C@H](F)C2CCCCCC2)N1 C18H32FNO
H -1.8250 -2.8990 -1.7331
C -1.8120 2.3539 3.3608
H -1.4239 3.3211 3.6881
H 5.5406 -1.5878 0.8078
C 0.1246 -2.3236 -2.5717
H -1.8277 1.7176 4.2485
C -0.8355 1.7714 2.3406
C 2.2702 -1.2081 0.1767
H 3.4005 -2.6819 1.2416
H 0.5726 -0.5080 -3.6171
H -0.5030 2.5559 1.6567
H -4.1226 1.0661 0.7649
H -0.7471 -1.4235 -0.1703
C -1.0797 -0.9408 -1.0930
C -1.3687 0.6055 1.5029
H 4.9542 -2.1710 -1.4235
H 0.1965 -2.8411 -3.5267
F -2.7946 0.4248 -1.9472
C -2.2906 -0.1029 -0.7459
C -3.3798 1.7942 0.4183
H 1.3437 -1.7590 0.3784
H 4.6764 -0.4540 -1.6348
C 2.2791 -0.8733 -2.4100
C -3.3769 2.9634 1.4021
H -0.5157 -0.0208 1.2463
H 4.7523 -0.0224 0.6496
H -1.3577 1.7475 -0.2918
C 0.7687 -0.9327 -2.6283
H -3.0710 -0.7580 -0.3475
N 0.0236 -0.1186 -1.6224
H -2.0537 -0.0128 2.0937
O 2.0454 0.1840 0.3021
C -2.0515 1.0630 0.2093
H 0.0620 1.4468 2.8680
H 3.2103 -1.1635 2.1317
H -3.7478 3.2546 3.5075
C -3.2482 2.5296 2.8629
H 2.7097 -2.6661 -1.3078
C -1.3080 -2.0299 -2.1380
C 3.3742 -1.5940 1.1456
H -2.5897 3.6780 1.1448
H -4.3216 3.4951 1.2762
H -3.7981 1.5928 2.9860
C 4.3813 -1.3234 -1.0475
H 2.7672 -1.2764 -3.3027
H 0.6161 -2.9406 -1.8182
H -1.8911 -1.6291 -2.9681
C 2.8610 -1.5888 -1.1928
H 2.5645 0.1804 -2.3571
H -3.7254 2.1453 -0.5540
H 1.3160 0.3711 -0.3180
H -0.3850 0.6760 -2.0980
C 4.6408 -1.0872 0.4544

### O[C@@H]1CCC[C@@H]2CC[C@@H](OC(F)(F)F)C[C@@H]2C1, C12H19F3O2

Vibrational wavenumbers, cm⁻¹: 28, 45, 58, 92, 111, 156, 168, 243, 254, 263, 278, 290, 298, 324, 349, 394, 411, 450, 456, 471, 478, 510, 526, 558, 609, 631, 679, 686, 767, 808, 843, 855, 880, 890, 926, 928, 962, 970, 978, 1022, 1029, 1069, 1076, 1081, 1090, 1096, 1112, 1129, 1135, 1151, 1174, 1187, 1211, 1235, 1238, 1259, 1266, 1282, 1283, 1297, 1316, 1327, 1330, 1333, 1350, 1362, 1369, 1375, 1384, 1394, 1397, 1406, 1408, 1422, 1436, 1449, 1486, 1490, 1493, 1497, 1500, 1508, 1513, 2972, 2997, 3013, 3014, 3023, 3023, 3031, 3033, 3040, 3041, 3062, 3065, 3069, 3075, 3077, 3087, 3096, 3101, 3837
Zero-point energy: 193.3 kcal/mol
Entropy at 298.15 K (vibrations below 60 cm^-1 counted as 60): 520.5 J/(mol K)
Rotational constants (GHz): 0.873, 0.238, 0.205

36
O[C@@H]1CCC[C@@H]2CC[C@@H](OC(F)(F)F)C[C@@H]2C1 C12H19F3O2
H -3.5120 0.2597 -2.2199
F 4.0701 0.0999 3.7916
O -0.4864 -3.0155 -2.1739
H 0.6899 2.5143 1.8198
H 2.1093 2.6208 0.7820
H -1.4849 -0.7632 0.7983
C 1.2085 2.0411 0.9825
H 0.8809 1.6004 -1.0926
H -0.0002 2.9992 -0.5255
H 0.6351 -1.1902 2.0074
C -2.7150 -0.0569 -1.5459
H -1.4956 -0.9459 -3.0729
F 3.1840 -1.3524 2.4651
H -1.5331 1.5749 0.7504
H 2.1859 0.1713 0.6046
C 0.0124 -1.1879 -0.6508
C 0.3077 1.9901 -0.2455
H -0.1865 0.2876 2.4988
C -1.0646 -2.0408 -1.3118
C 1.5842 0.6346 1.3892
C 0.3487 -0.1922 1.6753
H -3.2068 -0.3312 -0.6088
H 0.1197 -3.5516 -1.6587
H 0.5384 -0.6171 -1.4198
O 2.3916 0.7274 2.5929
H -2.7975 -1.9797 -2.5226
C 3.4710 -0.0497 2.6231
H -2.3348 2.0584 -1.3581
H -1.0915 1.1683 -2.1945
C -0.5649 -0.2861 0.4492
F 4.3561 0.2522 1.6612
C -0.9339 1.1191 -0.0465
C -2.0409 -1.2713 -2.1828
H 0.7489 -1.8681 -0.2113
C -1.7678 1.1258 -1.3350
H -1.6260 -2.5456 -0.5142

### O[C@@H]1CCC[C@@H]2CC[C@H](OC(F)(F)F)C[C@H]2C1, C12H19F3O2

Vibrational wavenumbers, cm⁻¹: 23, 47, 51, 97, 101, 136, 181, 190, 236, 252, 266, 310, 324, 327, 374, 397, 414, 436, 451, 465, 482, 508, 524, 572, 618, 636, 664, 734, 780, 804, 844, 853, 871, 886, 907, 924, 926, 973, 984, 1006, 1039, 1047, 1063, 1078, 1092, 1101, 1109, 1133, 1145, 1158, 1173, 1182, 1196, 1217, 1243, 1250, 1265, 1269, 1283, 1298, 1326, 1332, 1336, 1340, 1344, 1370, 1384, 1387, 1388, 1398, 1400, 1403, 1407, 1416, 1429, 1434, 1477, 1487, 1488, 1492, 1498, 1500, 1510, 2973, 3000, 3014, 3016, 3020, 3024, 3031, 3032, 3035, 3053, 3062, 3071, 3074, 3079, 3082, 3087, 3090, 3100, 3815
Zero-point energy: 193.2 kcal/mol
Entropy at 298.15 K (vibrations below 60 cm^-1 counted as 60): 522.8 J/(mol K)
Rotational constants (GHz): 0.983, 0.223, 0.200

36
O[C@@H]1CCC[C@@H]2CC[C@H](OC(F)(F)F)C[C@H]2C1 C12H19F3O2
H -0.5004 -2.2735 0.8000
C -0.5051 -0.3774 -3.0468
C -0.2078 1.9163 -1.8646
C 1.4717 -1.5867 1.3421
H 0.5529 -0.5386 -3.2737
H 0.8638 1.7259 -1.7737
C 0.4172 -1.9487 0.3021
H 0.3122 1.6192 1.8858
H 1.6554 -2.4155 2.0251
H 1.8904 -0.0539 2.8019
C 0.1079 -0.7613 -0.6080
H 1.0629 -0.4481 -1.0517
O -0.0775 -0.6909 2.9633
H -0.3983 1.5621 -3.9524
C -0.4131 0.3985 0.2483
C -0.9155 1.6147 -0.5440
C 1.0805 -0.3564 2.1392
H -1.9823 1.5002 -0.7574
H -1.2611 0.0134 0.8234
H -0.8188 2.5007 0.0859
H -1.0645 -0.8153 -3.8755
H 0.7719 -2.7902 -0.2956
H 2.4163 -1.3644 0.8379
C 0.1653 -0.8040 4.2660
F 0.5920 0.3431 4.8165
H -1.2139 3.5319 -2.2810
F -0.9518 -1.1603 4.8779
C -0.7856 1.1225 -3.0322
H -1.8693 1.2881 -3.0323
H -1.8705 -0.9710 -1.4678
C 0.6652 0.8035 1.2538
O -0.2874 3.3111 -2.1561
H -0.7298 -2.2025 -1.9626
C -0.8283 -1.1335 -1.7602
H 1.5510 1.1629 0.7206
F 1.1044 -1.7218 4.5457